Distorted molecules, calculated positions (Å) and forces (eV/Å, ±0.009). Atoms in the order of the SMILES, hydrogens last

N=C/C=C/CN:

Energy above the relaxed shape: 0.242 eV

Positions:
N1 0.576 -1.493 -2.880
C2 0.066 -1.416 -1.710
C3 0.448 -0.347 -0.797
C4 -0.068 -0.239 0.432
C5 0.322 0.804 1.472
N6 -0.932 1.534 1.824
H7 0.197 -2.296 -3.377
H8 -0.670 -2.129 -1.333
H9 1.180 0.362 -1.167
H10 -0.812 -0.954 0.767
H11 1.044 1.493 0.955
H12 0.728 0.388 2.291
H13 -1.324 2.047 1.046
H14 -0.723 2.206 2.548

Forces:
N1 0.005 -0.006 0.002
C2 -0.097 0.041 -0.043
C3 0.037 0.172 0.098
C4 0.341 -0.038 0.794
C5 -2.142 2.439 -4.928
N6 0.562 -0.451 0.620
H7 0.013 0.001 0.006
H8 -0.003 -0.002 0.010
H9 0.038 -0.034 0.017
H10 -0.039 -0.041 -0.054
H11 -0.211 -0.609 0.692
H12 1.314 -1.404 2.892
H13 0.287 -0.135 -0.131
H14 -0.107 0.065 0.026

Bond to hydrogen, length, relaxed length, force on H away from its neighbour:
N1–H7 1.018 1.018 -0.009
C2–H8 1.092 1.092 0.007
C3–H9 1.084 1.084 -0.002
C4–H10 1.085 1.085 0.037
C5–H11 1.124 1.095 -0.827
C5–H12 1.004 1.092 3.471
N6–H13 1.011 1.011 -0.079
N6–H14 1.010 1.010 0.040

CS[C@H](C=O)/C=C/S:

Energy above the relaxed shape: 1.000 eV

Positions:
C1 -2.043 -0.175 -0.486
S2 -1.185 -1.696 -0.052
C3 0.378 -0.991 0.612
C4 -0.064 -0.342 1.897
O5 -0.280 0.837 2.053
C6 1.116 -0.197 -0.413
C7 1.231 1.134 -0.449
S8 2.063 2.060 -1.678
H9 -1.314 0.546 -1.459
H10 -2.207 0.446 0.391
H11 -3.001 -0.480 -0.899
H12 0.941 -1.889 0.872
H13 -0.260 -1.065 2.706
H14 1.550 -0.795 -1.208
H15 0.793 1.753 0.318
H16 2.449 1.022 -2.430

Forces:
C1 2.100 1.662 -2.605
S2 -0.056 0.292 -0.138
C3 0.031 0.048 -0.023
C4 -0.017 0.034 0.020
O5 0.008 -0.032 0.002
C6 0.026 -0.073 0.001
C7 0.011 -0.002 -0.015
S8 0.003 0.005 0.004
H9 -2.384 -2.207 3.109
H10 0.185 0.180 -0.164
H11 0.096 0.097 -0.221
H12 0.015 -0.020 0.003
H13 0.001 -0.001 0.003
H14 -0.008 0.010 0.017
H15 -0.014 0.016 0.010
H16 0.004 -0.008 -0.002

Bond to hydrogen, length, relaxed length, force on H away from its neighbour:
C1–H9 1.414 1.087 -4.495
C1–H10 1.087 1.087 -0.057
C1–H11 1.087 1.087 -0.028
C3–H12 1.091 1.091 0.025
C4–H13 1.103 1.103 0.003
C6–H14 1.085 1.085 -0.021
C7–H15 1.079 1.079 0.022
S8–H16 1.339 1.339 0.008

CN(C)c1cccc(/C=C\CC#N)c1:

Energy above the relaxed shape: 0.389 eV

Positions:
C1 2.582 2.020 -1.139
N2 1.538 1.471 -0.300
C3 1.800 1.484 1.126
C4 0.785 0.425 -0.811
C5 0.767 0.134 -2.186
C6 -0.018 -0.900 -2.678
C7 -0.803 -1.673 -1.835
C8 -0.806 -1.397 -0.466
C9 -1.637 -2.210 0.439
C10 -2.392 -1.754 1.445
C11 -2.601 -0.300 1.780
C12 -1.745 0.156 2.879
N13 -1.038 0.517 3.720
C14 0.000 -0.376 0.035
H15 2.161 2.444 -2.049
H16 3.335 1.275 -1.421
H17 3.073 2.825 -0.599
H18 2.345 0.594 1.461
H19 2.392 2.364 1.361
H20 0.875 1.550 1.695
H21 1.297 0.635 -2.792
H22 -0.008 -1.104 -3.740
H23 -1.409 -2.478 -2.228
H24 -1.644 -3.277 0.250
H25 -2.937 -2.466 2.052
H26 -2.385 0.325 0.914
H27 -3.638 -0.129 2.070
H28 0.040 -0.229 1.103

Forces:
C1 -0.028 -0.015 -0.002
N2 -0.035 -0.026 -0.017
C3 0.013 0.007 -0.010
C4 -0.063 -0.067 0.037
C5 -3.654 -3.432 4.252
C6 -0.059 -0.049 0.073
C7 -0.012 -0.014 -0.010
C8 0.003 -0.019 -0.023
C9 0.010 0.016 -0.007
C10 -0.019 -0.042 0.010
C11 0.011 0.019 -0.012
C12 -0.021 -0.004 -0.028
N13 0.019 0.005 0.025
C14 0.017 0.038 0.068
H15 -0.012 -0.008 -0.019
H16 0.016 -0.015 0.001
H17 0.002 -0.005 -0.017
H18 0.005 -0.004 0.011
H19 0.002 -0.002 -0.001
H20 -0.011 0.001 0.004
H21 3.822 3.615 -4.332
H22 0.006 0.004 -0.002
H23 -0.006 -0.003 0.004
H24 -0.003 0.002 0.006
H25 0.008 0.011 -0.010
H26 -0.003 -0.005 0.015
H27 -0.004 -0.001 0.002
H28 -0.006 -0.007 -0.017

Bond to hydrogen, length, relaxed length, force on H away from its neighbour:
C1–H15 1.089 1.089 0.017
C1–H16 1.096 1.096 0.021
C1–H17 1.087 1.087 -0.011
C3–H18 1.096 1.096 0.009
C3–H19 1.086 1.086 -0.001
C3–H20 1.088 1.088 0.012
C5–H21 0.948 1.079 6.815
C6–H22 1.081 1.081 0.001
C7–H23 1.082 1.082 0.004
C9–H24 1.084 1.084 -0.003
C10–H25 1.083 1.083 -0.017
C11–H26 1.090 1.090 -0.015
C11–H27 1.090 1.090 0.004
C14–H28 1.079 1.079 -0.018

FC/C=C/Cl:

Energy above the relaxed shape: 0.861 eV

Positions:
F1 -1.025 -0.292 1.512
C2 -0.464 -0.997 0.465
C3 0.279 -0.092 -0.458
C4 0.372 1.216 -0.262
Cl5 1.406 2.455 -1.559
H6 -1.272 -1.507 -0.062
H7 0.202 -1.749 0.889
H8 0.753 -0.554 -1.313
H9 -0.079 1.727 0.572

Forces:
F1 0.015 0.004 -0.015
C2 -0.122 0.014 0.152
C3 0.513 0.657 -0.602
C4 1.144 1.063 -1.530
Cl5 -1.850 -2.288 2.305
H6 0.031 0.034 -0.032
H7 0.036 0.026 -0.028
H8 -0.009 -0.051 -0.011
H9 0.241 0.542 -0.238

Bond to hydrogen, length, relaxed length, force on H away from its neighbour:
C2–H6 1.091 1.091 -0.023
C2–H7 1.090 1.090 -0.007
C3–H8 1.081 1.081 0.027
C4–H9 1.077 1.077 -0.028